Computed bond dissociation enthalpies (isolated molecules, 298.15 K, ±0.6 kcal/mol)

**CN(c1ccc2cnsc2c1)C12NCOC1CCCO2**

{"bond": "C-H", "radicals_formed": "CN(c1c[c]c2cnsc2c1)C12NCOC1CCCO2 + hydrogen atom ([H])", "bond_dissociation_enthalpy_kcal_per_mol": 112.7}
{"bond": "C-H", "radicals_formed": "CN(c1[c]c2sncc2cc1)C12NCOC1CCCO2 + hydrogen atom ([H])", "bond_dissociation_enthalpy_kcal_per_mol": 112.5}
{"bond": "C-H", "radicals_formed": "CN(c1[c]cc2cnsc2c1)C12NCOC1CCCO2 + hydrogen atom ([H])", "bond_dissociation_enthalpy_kcal_per_mol": 112.4}
{"bond": "C-H", "radicals_formed": "CN(c1ccc2[c]nsc2c1)C12NCOC1CCCO2 + hydrogen atom ([H])", "bond_dissociation_enthalpy_kcal_per_mol": 109.9}
{"bond": "C-H", "radicals_formed": "CN(c1ccc2cnsc2c1)C12NCOC1[CH]CCO2 + hydrogen atom ([H])", "bond_dissociation_enthalpy_kcal_per_mol": 97.7}
{"bond": "C-H", "radicals_formed": "CN(c1ccc2cnsc2c1)C12NCOC1C[CH]CO2 + hydrogen atom ([H])", "bond_dissociation_enthalpy_kcal_per_mol": 97.6}
{"bond": "C-N", "radicals_formed": "C[N]C12NCOC1CCCO2 + [c]1ccc2cnsc2c1", "bond_dissociation_enthalpy_kcal_per_mol": 94.3}
{"bond": "C-H", "radicals_formed": "CN(c1ccc2cnsc2c1)C12N[CH]OC1CCCO2 + hydrogen atom ([H])", "bond_dissociation_enthalpy_kcal_per_mol": 94.2}
{"bond": "N-H", "radicals_formed": "CN(c1ccc2cnsc2c1)C12[N]COC1CCCO2 + hydrogen atom ([H])", "bond_dissociation_enthalpy_kcal_per_mol": 94.2}
{"bond": "C-H", "radicals_formed": "CN(c1ccc2cnsc2c1)C12NCOC1CC[CH]O2 + hydrogen atom ([H])", "bond_dissociation_enthalpy_kcal_per_mol": 93.9}
{"bond": "C-H", "radicals_formed": "CN(c1ccc2cnsc2c1)C12NCO[C]1CCCO2 + hydrogen atom ([H])", "bond_dissociation_enthalpy_kcal_per_mol": 92.1}
{"bond": "C-H", "radicals_formed": "[CH2]N(c1ccc2cnsc2c1)C12NCOC1CCCO2 + hydrogen atom ([H])", "bond_dissociation_enthalpy_kcal_per_mol": 91.8}
{"bond": "C-N", "radicals_formed": "C[N]c1ccc2cnsc2c1 + C1CO[C]2NCOC2C1", "bond_dissociation_enthalpy_kcal_per_mol": 70.8}
{"bond": "C-N", "radicals_formed": "methyl radical ([CH3]) + c1cc2cnsc2cc1[N]C12NCOC1CCCO2", "bond_dissociation_enthalpy_kcal_per_mol": 67.0}

**CC(C)CC(=O)OCC(F)(F)F**

{"bond": "C-F", "radicals_formed": "CC(C)CC(=O)OC[C](F)F + fluorine atom ([F])", "bond_dissociation_enthalpy_kcal_per_mol": 127.0}
{"bond": "C-H", "radicals_formed": "[CH2]C(C)CC(=O)OCC(F)(F)F + hydrogen atom ([H])", "bond_dissociation_enthalpy_kcal_per_mol": 102.2}
{"bond": "C-O", "radicals_formed": "CC(C)C[C]=O + [O]CC(F)(F)F", "bond_dissociation_enthalpy_kcal_per_mol": 100.1}
{"bond": "C-H", "radicals_formed": "CC(C)CC(=O)O[CH]C(F)(F)F + hydrogen atom ([H])", "bond_dissociation_enthalpy_kcal_per_mol": 99.7}
{"bond": "C-H", "radicals_formed": "C[C](C)CC(=O)OCC(F)(F)F + hydrogen atom ([H])", "bond_dissociation_enthalpy_kcal_per_mol": 97.0}
{"bond": "C-C", "radicals_formed": "[CH2]OC(=O)CC(C)C + F[C](F)F", "bond_dissociation_enthalpy_kcal_per_mol": 96.5}
{"bond": "C-C", "radicals_formed": "[CH2]C(C)C + O=[C]OCC(F)(F)F", "bond_dissociation_enthalpy_kcal_per_mol": 96.0}
{"bond": "C-H", "radicals_formed": "CC(C)[CH]C(=O)OCC(F)(F)F + hydrogen atom ([H])", "bond_dissociation_enthalpy_kcal_per_mol": 94.5}
{"bond": "C-C", "radicals_formed": "methyl radical ([CH3]) + C[CH]CC(=O)OCC(F)(F)F", "bond_dissociation_enthalpy_kcal_per_mol": 89.4}
{"bond": "C-O", "radicals_formed": "CC(C)CC([O])=O + [CH2]C(F)(F)F", "bond_dissociation_enthalpy_kcal_per_mol": 87.8}
{"bond": "C-C", "radicals_formed": "isopropyl radical (C[CH]C) + [CH2]C(=O)OCC(F)(F)F", "bond_dissociation_enthalpy_kcal_per_mol": 85.2}

**N#CCC=CC(=O)OCc1ccncc1**

{"bond": "C-H", "radicals_formed": "N#CCC=[C]C(=O)OCc1ccncc1 + hydrogen atom ([H])", "bond_dissociation_enthalpy_kcal_per_mol": 113.9}
{"bond": "C-H", "radicals_formed": "N#CCC=CC(=O)OCc1[c]cncc1 + hydrogen atom ([H])", "bond_dissociation_enthalpy_kcal_per_mol": 113.4}
{"bond": "C-H", "radicals_formed": "N#CC[C]=CC(=O)OCc1ccncc1 + hydrogen atom ([H])", "bond_dissociation_enthalpy_kcal_per_mol": 111.5}
{"bond": "C-H", "radicals_formed": "N#CCC=CC(=O)OCc1c[c]ncc1 + hydrogen atom ([H])", "bond_dissociation_enthalpy_kcal_per_mol": 107.5}
{"bond": "C-C", "radicals_formed": "[CH]=CCC#N + O=[C]OCc1ccncc1", "bond_dissociation_enthalpy_kcal_per_mol": 106.9}
{"bond": "C-C", "radicals_formed": "[C]#N + [CH2]C=CC(=O)OCc1ccncc1", "bond_dissociation_enthalpy_kcal_per_mol": 103.0}
{"bond": "C-C", "radicals_formed": "[CH2]OC(=O)C=CCC#N + [c]1ccncc1", "bond_dissociation_enthalpy_kcal_per_mol": 100.6}
{"bond": "C-O", "radicals_formed": "N#CCC=C[C]=O + [O]Cc1ccncc1", "bond_dissociation_enthalpy_kcal_per_mol": 100.0}
{"bond": "C-C", "radicals_formed": "[CH2]C#N + [CH]=CC(=O)OCc1ccncc1", "bond_dissociation_enthalpy_kcal_per_mol": 95.7}
{"bond": "C-H", "radicals_formed": "N#CCC=CC(=O)O[CH]c1ccncc1 + hydrogen atom ([H])", "bond_dissociation_enthalpy_kcal_per_mol": 86.0}
{"bond": "C-H", "radicals_formed": "N#C[CH]C=CC(=O)OCc1ccncc1 + hydrogen atom ([H])", "bond_dissociation_enthalpy_kcal_per_mol": 80.8}
{"bond": "C-O", "radicals_formed": "N#CCC=CC([O])=O + [CH2]c1ccncc1", "bond_dissociation_enthalpy_kcal_per_mol": 77.7}

**SC1CCCC(S)C1**

{"bond": "C-H", "radicals_formed": "SC1[CH]C(S)CCC1 + hydrogen atom ([H])", "bond_dissociation_enthalpy_kcal_per_mol": 99.8}
{"bond": "C-H", "radicals_formed": "SC1C[CH]CC(S)C1 + hydrogen atom ([H])", "bond_dissociation_enthalpy_kcal_per_mol": 98.7}
{"bond": "C-H", "radicals_formed": "SC1[CH]CCC(S)C1 + hydrogen atom ([H])", "bond_dissociation_enthalpy_kcal_per_mol": 98.5}
{"bond": "C-H", "radicals_formed": "S[C]1CCCC(S)C1 + hydrogen atom ([H])", "bond_dissociation_enthalpy_kcal_per_mol": 92.8}
{"bond": "S-H", "radicals_formed": "[S]C1CCCC(S)C1 + hydrogen atom ([H])", "bond_dissociation_enthalpy_kcal_per_mol": 87.0}
{"bond": "C-S", "radicals_formed": "sulfanyl radical ([SH]) + SC1C[CH]CCC1", "bond_dissociation_enthalpy_kcal_per_mol": 74.4}